Enthalpies of isomers, calculated (isolated molecules, 298.15 K)

C9H10F3NO (±0.6 kcal/mol)

isomer: ΔH relative to the lowest isomer listed (kcal/mol)
CN(C)c1cccc(OC(F)(F)F)c1: 10.8
NC[C@@H](OC(F)(F)F)c1ccccc1: 0.0
COCNc1cccc(C(F)(F)F)c1: 11.0

C15H18N2OS (±0.3 kcal/mol)

CC[C@@H]1CCCC[C@@H]1C(=O)c1cccc2nsnc12: 0.9
CC[C@@H]1CCCC[C@H]1C(=O)c1cccc2nsnc12: 0.0